# Calculated acidities (isolated molecules, 298.15 K, from a machine-learned potential, ±2 kJ/mol)

## CC(=O)NC1CCC(=O)C(S(C)(=O)=O)C1

{"ion_formed": "CC(=O)NC1CCC(=O)[C-](S(C)(=O)=O)C1", "atom": "C", "deprotonation_enthalpy_kj_per_mol": 1396}
{"ion_formed": "CC(=O)[N-]C1CCC(=O)C(S(C)(=O)=O)C1", "atom": "N", "deprotonation_enthalpy_kj_per_mol": 1434}
{"ion_formed": "CC(=O)NC1C[CH-]C(=O)C(S(C)(=O)=O)C1", "atom": "C", "deprotonation_enthalpy_kj_per_mol": 1446}
{"ion_formed": "[CH2-]S(=O)(=O)C1CC(NC(C)=O)CCC1=O", "atom": "C", "deprotonation_enthalpy_kj_per_mol": 1493}
{"ion_formed": "[CH2-]C(=O)NC1CCC(=O)C(S(C)(=O)=O)C1", "atom": "C", "deprotonation_enthalpy_kj_per_mol": 1529}

## CC(=O)NC1CCC(=O)C(S)C1

{"ion_formed": "CC(=O)NC1CCC(=O)C([S-])C1", "atom": "S", "deprotonation_enthalpy_kj_per_mol": 1375}
{"ion_formed": "CC(=O)[N-]C1CCC(=O)C(S)C1", "atom": "N", "deprotonation_enthalpy_kj_per_mol": 1448}
{"ion_formed": "CC(=O)NC1CCC(=O)[C-](S)C1", "atom": "C", "deprotonation_enthalpy_kj_per_mol": 1451}
{"ion_formed": "CC(=O)NC1C[CH-]C(=O)C(S)C1", "atom": "C", "deprotonation_enthalpy_kj_per_mol": 1471}
{"ion_formed": "[CH2-]C(=O)NC1CCC(=O)C(S)C1", "atom": "C", "deprotonation_enthalpy_kj_per_mol": 1536}